Calculated forces (kcal/mol/Å, ±0.2) and positions (Å), distorted molecules. Atoms in the order of the SMILES, hydrogens last

## Cc1ccc(F)[nH]1

Energy above the relaxed shape: 102.0 kcal/mol

atom  Fx (kcal/mol/Å)  Fy (kcal/mol/Å)  Fz (kcal/mol/Å)  x (Å)   y (Å)   z (Å)
C1    -62.8            35.2             -86.1            -1.226  0.053   1.497
C2    -58.2            -75.9            144.2            -0.248  0.073   0.301
C3    4.4              27.9             8.9              0.899   -0.609  0.478
C4    342.6            -138.1           -34.9            1.466   -0.292  -0.700
C5    -215.5           69.8             -4.0             0.849   0.287   -1.587
F6    48.6             22.1             -133.8           0.633   0.591   -2.771
N7    -97.5            104.2            -20.1            -0.445  0.366   -0.967
H8    -4.6             5.9              19.4             -1.514  1.103   1.538
H9    5.6              -9.5             -10.3            -0.898  -0.279  2.473
H10   39.3             3.2              32.9             -2.223  -0.389  1.063
H11   -4.4             -7.4             27.9             1.474   -1.009  1.259
H12   -75.8            21.5             41.6             2.651   -0.676  -1.153
H13   78.2             -58.9            14.5             -1.307  1.096   -1.226

## C/C(=C\c1cccs1)B(O)O

Energy above the relaxed shape: 7.7 kcal/mol

atom  Fx (kcal/mol/Å)  Fy (kcal/mol/Å)  Fz (kcal/mol/Å)  x (Å)   y (Å)   z (Å)
C1    15.1             46.6             4.8              0.882   -1.863  0.274
C2    6.0              0.7              -0.8             -0.306  -1.193  -0.371
C3    14.5             15.5             16.8             -0.500  0.141   -0.326
C4    16.9             -52.7            -1.4             0.264   1.212   0.341
C5    -13.4            51.7             -1.2             -0.047  2.511   0.390
C6    0.6              -1.3             0.2              0.879   3.346   1.092
C7    -34.4            -8.7             -24.5            1.931   2.617   1.606
S8    14.7             3.1              12.1             1.748   0.952   1.177
B9    7.9              81.5             14.6             -1.347  -2.073  -1.163
O10   -24.3            -14.2            -14.9            -2.359  -1.366  -1.742
O11   3.1              -73.8            -6.0             -1.171  -3.360  -1.210
H12   0.7              -41.7            -3.3             0.847   -2.885  0.089
H13   -14.6            -5.2             1.7              1.850   -1.474  -0.120
H14   -4.1             -3.8             -4.1             0.935   -1.673  1.354
H15   -19.0            -1.4             -12.5            -1.342  0.588   -0.794
H16   -1.5             0.6              -0.1             -0.931  2.904   -0.089
H17   3.3              -15.4            1.2              0.753   4.433   1.182
H18   16.8             4.8              10.6             2.754   2.957   2.168
H19   8.2              11.1             4.8              -3.015  -1.931  -2.181
H20   3.6              2.6              2.1              -1.822  -3.881  -1.688

## C[C@H](OO)C(F)(F)F

Energy above the relaxed shape: 66.4 kcal/mol

atom  Fx (kcal/mol/Å)  Fy (kcal/mol/Å)  Fz (kcal/mol/Å)  x (Å)   y (Å)   z (Å)
C1    107.6            -221.3           -131.3           0.202   -0.428  1.553
C2    66.3             34.5             -6.3             0.312   -0.188  0.049
O3    16.5             24.0             11.0             0.685   1.166   -0.065
O4    17.9             -5.6             6.9              1.489   1.286   -1.249
C5    -66.4            189.9            68.8             -0.836  -0.282  -0.824
F6    28.5             41.2             -4.6             -1.935  0.388   -0.072
F7    -71.7            -271.3           -42.3            -1.397  -1.303  -0.867
F8    28.1             12.7             -12.2            -0.869  0.289   -2.007
H9    4.3              23.2             1.6              -0.281  -1.456  1.617
H10   -133.5           154.0            106.2            -0.383  0.141   1.957
H11   3.7              22.3             1.4              1.165   -0.674  1.984
H12   10.8             -14.9            15.4             1.083   -0.723  -0.500
H13   -12.0            11.4             -14.7            0.901   1.785   -1.798

## COCc1cccc(/C=C\SC)c1

Energy above the relaxed shape: 10.1 kcal/mol

atom  Fx (kcal/mol/Å)  Fy (kcal/mol/Å)  Fz (kcal/mol/Å)  x (Å)   y (Å)   z (Å)
C1    33.0             25.0             23.9             -1.822  1.226   -2.536
O2    -19.2            -19.0            -40.2            -1.659  -0.016  -3.091
C3    -16.6            -18.3            38.2             -0.537  -0.721  -2.686
C4    42.1             14.1             -10.6            -0.701  -1.135  -1.218
C5    -38.5            -17.2            -3.4             -1.725  -1.955  -0.852
C6    -20.4            -17.0            24.2             -1.869  -2.354  0.470
C7    -6.2             -0.5             -22.5            -0.968  -1.934  1.452
C8    0.2              3.0              -12.0            0.088   -1.088  1.099
C9    29.3             17.7             29.1             0.991   -0.637  2.134
C10   -48.4            -38.4            -36.8            1.813   0.467   2.200
S11   1.7              3.1              -11.6            1.960   1.660   0.960
C12   7.2              -28.1            72.8             2.818   2.932   1.869
C13   -5.8             0.8              -0.1             0.228   -0.721  -0.252
H14   2.3              2.4              8.6              -2.030  1.145   -1.472
H15   -18.5            -9.4             2.3              -0.895  1.855   -2.666
H16   -12.2            5.9              -14.1            -2.659  1.716   -2.975
H17   22.5             11.7             -7.2             0.339   -0.122  -2.763
H18   1.5              4.5              -2.6             -0.473  -1.618  -3.301
H19   12.3             2.7              9.9              -2.480  -2.256  -1.599
H20   23.5             16.6             -11.0            -2.731  -3.006  0.782
H21   -1.3             -2.4             9.4              -1.087  -2.249  2.467
H22   -0.5             7.3              -10.3            1.011   -1.265  3.039
H23   21.1             4.8              32.3             2.393   0.626   3.047
H24   6.8              25.6             -20.3            3.024   3.729   1.224
H25   15.7             -4.3             -25.7            2.175   3.273   2.739
H26   -28.0            12.0             -20.5            3.784   2.537   2.343
H27   -3.8             -2.3             -1.7             1.074   -0.107  -0.545

## CO[C@@H]1CC[C@H](C2CCC2)CC1

Energy above the relaxed shape: 43.6 kcal/mol

atom  Fx (kcal/mol/Å)  Fy (kcal/mol/Å)  Fz (kcal/mol/Å)  x (Å)   y (Å)   z (Å)
C1    24.8             53.2             -40.4            3.410   1.474   1.493
O2    -34.3            -19.3            2.5              2.063   1.705   1.302
C3    38.9             -18.3            -14.9            1.641   1.854   -0.056
C4    -58.8            73.2             12.8             0.218   2.209   -0.013
C5    -65.0            35.5             -90.2            -0.653  1.060   0.518
C6    2.3              -18.5            44.2             -0.532  -0.152  -0.430
C7    52.9             75.5             60.1             -1.437  -1.326  0.096
C8    63.0             -38.1            -138.9           -2.979  -1.111  0.091
C9    -53.4            36.1             -31.7            -2.955  -2.673  -0.291
C10   5.9              25.6             -67.1            -1.519  -2.584  -0.666
C11   -11.4            -11.2            28.6             0.955   -0.543  -0.463
C12   -40.3            40.6             91.8             1.839   0.554   -0.993
H13   2.3              -33.6            13.8             3.910   2.387   0.992
H14   -3.3             -3.7             14.4             3.660   1.523   2.532
H15   2.8              -5.9             -1.6             3.769   0.556   1.045
H16   -0.6             -0.5             -3.7             2.244   2.672   -0.473
H17   13.5             -52.3            -30.4            0.041   3.197   0.666
H18   12.6             -17.7            25.9             -0.146  2.574   -1.034
H19   18.2             -23.2            59.2             -0.432  0.912   1.502
H20   39.4             -7.5             3.3              -1.768  1.387   0.483
H21   -3.5             6.6              -13.9            -0.878  0.115   -1.413
H22   -19.9            -5.6             -27.4            -1.023  -1.458  1.161
H23   -43.9            28.1             73.6             -3.458  -0.778  0.896
H24   3.9              -26.2            44.2             -3.219  -0.474  -0.873
H25   -0.6             -25.3            28.6             -3.186  -3.218  0.570
H26   -0.9             -2.7             6.2              -3.639  -2.954  -1.098
H27   -9.4             -24.3            44.9             -1.363  -2.272  -1.796
H28   22.1             -25.8            2.8              -0.882  -3.368  -0.391
H29   -1.0             12.0             -23.8            1.227   -0.857  0.591
H30   1.0              -22.6            -14.5            1.097   -1.412  -1.058
H31   -11.3            12.7             -52.4            1.537   0.856   -1.930
H32   54.0             -16.9            -5.8             2.836   0.311   -0.958

## CC(=O)CC[C@H](S)OC(C)=O

Energy above the relaxed shape: 21.4 kcal/mol

atom  Fx (kcal/mol/Å)  Fy (kcal/mol/Å)  Fz (kcal/mol/Å)  x (Å)   y (Å)   z (Å)
C1    -2.3             -5.0             6.8              1.275   3.618   0.034
C2    7.9              12.2             -35.2            1.465   2.293   -0.656
O3    22.5             3.8              2.5              2.444   2.053   -1.328
C4    -25.4            -10.8            164.8            0.388   1.307   -0.677
C5    10.8             -19.6            -45.8            0.644   -0.032  -1.183
C6    -2.9             4.5              3.3              -0.406  -1.097  -0.943
S7    -0.2             0.1              -0.3             -2.036  -0.526  -1.493
O8    0.1              0.5              0.2              -0.384  -1.392  0.462
C9    0.3              0.2              0.5              -0.987  -2.543  0.828
C10   -0.2             0.8              0.0              -0.944  -2.720  2.315
O11   -0.2             -0.2             -0.5             -1.494  -3.303  0.044
H12   0.1              1.3              -0.2             1.200   3.467   1.112
H13   0.0              -1.5             -0.6             2.111   4.273   -0.188
H14   0.0              -0.3             -0.4             0.343   4.079   -0.291
H15   -23.8            10.9             -19.7            -0.573  1.727   -0.803
H16   8.5              14.6             -68.2            0.236   1.107   0.609
H17   -0.4             4.3              1.8              1.605   -0.427  -0.857
H18   3.9              -16.4            -8.9             0.721   0.142   -2.255
H19   1.2              1.3              0.0              -0.173  -2.009  -1.486
H20   0.0              0.1              0.2              -2.593  -1.741  -1.490
H21   0.2              -0.3             -0.2             -1.578  -1.964  2.777
H22   -0.2             -0.4             0.0              -1.306  -3.708  2.571
H23   0.1              0.0              0.0              0.068   -2.575  2.682